Reaction thermochemistry (calculated, isolated molecules, 298.15 K, from a machine-learned potential, ±0.6 kcal/mol)

reaction,type,reaction enthalpy (kcal/mol)
CP(C)(=O)CS(=O)CCl + Cl (hydrogen chloride) ⇌ CS(=O)CP(C)(C)=O + ClCl (chlorine),reverse of the chlorination of a saturated carbon,26.1